## Computed geometry and vibrations (isolated molecules, Å, at the energy minimum)

### COC(=O)c1c[nH]nc1C(=O)O[C@]1(C#N)C[C@@H](N)C[C@@H]1N, C12H15N5O4

36
C12H15N5O4
C 0.1250 -2.4693 0.2244
O 2.3394 1.9822 -1.9028
N 0.0802 3.4625 1.7619
H 3.7546 0.5009 -2.2436
N -3.5595 -0.5046 2.6897
N 0.2610 -3.9193 0.3273
H 1.1256 -2.0628 0.1038
N -2.8664 -0.5976 -1.0597
O 1.7514 0.2531 -0.5928
C -0.5010 -1.9302 1.5293
C 2.9683 1.0327 -2.7727
H -2.3713 0.2654 -1.2442
H -0.6514 -4.3592 0.3602
C 1.7606 1.4380 -0.8198
O -0.8915 0.3637 0.7270
H -1.0411 -2.7355 2.0303
H -0.3019 -1.0852 -1.3984
H 0.7286 5.3262 1.3095
C -0.7786 -1.9370 -0.9117
C -0.3210 1.0815 1.7157
C 1.1746 2.4664 0.0442
N 0.7660 4.3603 1.0383
C 0.3224 2.3040 1.1647
H 2.2370 0.3176 -3.1397
H 0.7314 -4.2855 -0.4900
H 3.3786 1.6144 -3.5892
C -1.5165 -0.8807 1.0933
C 1.4361 3.8210 0.0059
H 0.2237 -1.5377 2.2349
O -0.3556 0.7940 2.8779
H 2.0487 4.4020 -0.6591
H -0.9805 -2.6938 -1.6674
H -3.7327 -0.3590 -0.5939
H -2.6689 -2.3253 0.0470
C -2.6146 -0.6404 2.0368
C -2.0605 -1.4628 -0.2373

Vibrational wavenumbers, cm⁻¹: 8, 34, 50, 55, 87, 100, 105, 114, 117, 140, 161, 172, 186, 204, 233, 254, 283, 291, 322, 325, 339, 370, 392, 415, 427, 452, 490, 511, 563, 582, 590, 616, 632, 667, 704, 755, 778, 799, 814, 838, 857, 861, 868, 874, 886, 956, 959, 970, 988, 1041, 1060, 1082, 1099, 1110, 1116, 1153, 1169, 1174, 1186, 1190, 1213, 1217, 1237, 1263, 1286, 1300, 1313, 1338, 1346, 1355, 1362, 1410, 1427, 1433, 1476, 1486, 1490, 1494, 1497, 1508, 1531, 1584, 1660, 1666, 1785, 1814, 2286, 3045, 3063, 3065, 3067, 3112, 3120, 3150, 3155, 3184, 3283, 3486, 3500, 3578, 3588, 3671
Zero-point energy: 177.9 kcal/mol
Entropy at 298.15 K (vibrations below 60 cm^-1 counted as 60): 612.6 J/(mol K)
Rotational constants (GHz): 0.424, 0.259, 0.192

### O=C(O)N[SiH3], CH5NO2Si

10
CH5NO2Si
H 0.4209 -1.3736 -0.7186
H -1.8689 0.0148 1.4055
H -2.3095 -1.2551 -0.6009
C 1.0699 0.3284 0.1461
N 0.1049 -0.5280 -0.2766
H -1.9146 1.1238 -0.7361
O 2.3144 -0.1258 -0.1120
O 0.8417 1.3830 0.6942
H 2.9137 0.5486 0.2253
Si -1.5726 -0.1161 -0.0270

Vibrational wavenumbers, cm⁻¹: 117, 152, 173, 446, 490, 565, 600, 693, 710, 804, 877, 962, 963, 982, 1044, 1181, 1314, 1502, 1796, 2273, 2291, 2293, 3642, 3811
Zero-point energy: 42.4 kcal/mol
Entropy at 298.15 K (vibrations below 60 cm^-1 counted as 60): 325.4 J/(mol K)
Rotational constants (GHz): 10.384, 2.475, 2.046

### C#CCCC(=O)SCc1ccc(OC)cc1, C13H14O2S

30
C13H14O2S
O -0.4395 -3.6473 -0.8458
S 1.5956 2.5128 -0.5666
C 0.2516 -2.5203 -0.5242
H -0.2678 -2.3813 1.5641
C 2.4811 1.0943 0.1456
H -1.8976 -0.1431 -1.6693
C 0.9674 -1.9303 -1.5695
H -1.6381 -5.1393 -0.2463
C 1.6956 -0.7781 -1.3425
H 0.9388 -2.3948 -2.5449
C -1.9837 0.7419 -1.0879
C 1.7315 -0.1849 -0.0761
C -2.0701 1.7410 -0.4195
H -0.5743 4.0626 -0.7041
C 0.3941 2.7575 0.7035
H -2.8767 3.6081 0.1217
C -0.7279 3.6919 0.3084
C 0.2796 -1.9476 0.7420
H 2.6217 1.3002 1.2040
O 0.4324 2.2057 1.7777
H -2.2248 2.6568 1.4519
H -0.5117 -4.5772 1.0079
H 2.2379 -0.3230 -2.1618
H 3.4509 1.0872 -0.3491
C -2.0642 2.9434 0.4129
H -0.7260 4.5351 0.9993
H -1.9390 -3.5990 0.5882
H 1.0154 -0.3243 1.9323
C 1.0173 -0.7821 0.9531
C -1.1698 -4.2660 0.1950

Vibrational wavenumbers, cm⁻¹: 24, 30, 44, 49, 86, 93, 118, 141, 174, 199, 245, 260, 271, 321, 338, 352, 386, 422, 446, 490, 511, 522, 554, 588, 645, 647, 661, 694, 720, 749, 758, 824, 840, 842, 848, 877, 916, 954, 974, 1018, 1025, 1032, 1082, 1092, 1125, 1176, 1183, 1198, 1211, 1214, 1231, 1236, 1271, 1289, 1338, 1354, 1356, 1368, 1452, 1460, 1476, 1480, 1483, 1506, 1518, 1555, 1631, 1664, 1735, 2176, 3022, 3059, 3062, 3075, 3090, 3105, 3121, 3138, 3158, 3171, 3197, 3204, 3221, 3454
Zero-point energy: 149.6 kcal/mol
Entropy at 298.15 K (vibrations below 60 cm^-1 counted as 60): 541.9 J/(mol K)
Rotational constants (GHz): 0.781, 0.312, 0.265

### O=C(O)CSCBr, C3H5BrO2S

12
C3H5BrO2S
O -2.1888 -1.2674 -0.4913
H 2.8195 1.0326 0.1442
H -1.7015 1.1827 -0.4220
Br 1.6650 0.6610 2.3189
O -0.0264 -1.4469 -1.0525
C -0.8496 0.6086 -0.0635
C 1.8564 0.5902 0.3725
H -0.9302 0.5573 1.0243
H -2.1727 -2.1775 -0.8135
S 0.6266 1.5158 -0.5177
H 1.8338 -0.4591 0.1064
C -0.9321 -0.7972 -0.6058

Vibrational wavenumbers, cm⁻¹: 27, 49, 139, 188, 235, 289, 404, 507, 584, 627, 655, 743, 798, 827, 897, 924, 1129, 1160, 1211, 1219, 1283, 1384, 1441, 1447, 1822, 3056, 3118, 3127, 3200, 3769
Zero-point energy: 51.8 kcal/mol
Entropy at 298.15 K (vibrations below 60 cm^-1 counted as 60): 388.6 J/(mol K)
Rotational constants (GHz): 2.469, 0.723, 0.646